Proton affinities (calculated, gas phase, 298.15 K, machine-learned potential, ±1.9 kJ/mol)

C#CN1CCCO1

ion formed,atom,proton affinity (kJ/mol)
C#C[NH+]1CCCO1,N,852.1
C#CN1CCC[OH+]1,O,795.1

C1CC(N2CCCO2)C1

ion formed,atom,proton affinity (kJ/mol)
C1CC([NH+]2CCCO2)C1,N,947.3
C1CC(N2CCC[OH+]2)C1,O,835.6

C1CON(C2CC2)C1

ion formed,atom,proton affinity (kJ/mol)
C1CO[NH+](C2CC2)C1,N,930.7

C1CON(C2CO2)C1

ion formed,atom,proton affinity (kJ/mol)
C1CO[NH+](C2CO2)C1,N,907.2
C1C[OH+]N(C2CO2)C1,O,825.1

C=C(C)N1CCCO1

ion formed,atom,proton affinity (kJ/mol)
C=C(C)[NH+]1CCCO1,N,922.3
C=C(C)N1CCC[OH+]1,O,815.1

CC#CN1CCCO1

ion formed,atom,proton affinity (kJ/mol)
CC#C[NH+]1CCCO1,N,881.3